A distorted molecule, calculated positions (Å), relaxed positions (Å), forces (meV/Å, ±9) and work on the way back, half of force times distance (meV). Atoms in the order of the SMILES, hydrogens last

CSC(=S)Cc1ccc(F)cc1

21
positions, relaxed positions, forces, work
C 1.894 3.097 -1.262 1.901 3.129 -1.300 -598 855 -1356 37
S 0.308 2.603 -0.545 0.350 2.601 -0.582 1114 596 -380 30
C 0.055 1.212 -1.468 -0.006 1.153 -1.454 -1540 -1259 1477 94
S 0.946 0.547 -2.628 0.880 0.532 -2.672 373 -132 -584 2
C -1.165 0.471 -0.846 -1.250 0.475 -0.908 -2662 1217 -4488 255
C -0.944 -0.555 0.077 -0.880 -0.576 0.111 3109 -4794 4109 220
C -0.535 -1.860 -0.326 -0.529 -1.862 -0.298 -1370 3315 2395 26
C -0.185 -2.809 0.633 -0.158 -2.828 0.629 48 820 -622 -6
C -0.104 -2.498 1.925 -0.141 -2.484 1.969 -858 2174 1559 65
F 0.178 -3.399 2.858 0.217 -3.413 2.872 272 -356 191 9
C -0.459 -1.150 2.379 -0.480 -1.220 2.412 4267 -11298 9515 508
C -0.801 -0.351 1.572 -0.849 -0.267 1.469 -5402 13087 -11029 1247
H 2.127 4.031 -0.755 2.193 4.028 -0.762 442 -130 7 15
H 2.643 2.309 -1.186 2.649 2.350 -1.178 -117 168 352 5
H 1.759 3.308 -2.373 1.769 3.342 -2.357 46 -257 1436 7
H -1.926 1.110 -0.447 -1.903 1.218 -0.448 19 1268 452 68
H -1.790 0.055 -1.741 -1.777 0.021 -1.744 1389 408 1185 0
H -0.618 -2.070 -1.328 -0.536 -2.105 -1.352 105 -786 -2150 44
H 0.067 -3.741 0.305 0.115 -3.828 0.329 574 -2496 -630 115
H -0.462 -0.997 3.471 -0.454 -0.994 3.467 175 26 -692 2
H -1.100 0.757 1.914 -1.114 0.730 1.798 615 -2427 -744 72

Sum of the work: 2815 meV. Energy above the relaxed shape: 2579 meV